## Effects of one substituent, computed (gas phase, 298.15 K, ±0.6 kcal/mol)

### Bond dissociation enthalpy

substituent: molecule, product, bond dissociation enthalpy (kcal/mol)
H: C#CCC(C)OC(C)=O, C#CC[CH]OC(C)=O + [CH3], 91.4
methylthio: C#CCC(C)OC(=O)CSC, C#CC[CH]OC(=O)CSC + [CH3], 91.5
dihydroxyboryl: C#CCC(C)OC(=O)CB(O)O, C#CC[CH]OC(=O)CB(O)O + [CH3], 91.9
2-thienyl: C#CCC(C)OC(=O)Cc1cccs1, C#CC[CH]OC(=O)Cc1cccs1 + [CH3], 92.0
acetoxy: C#CCC(C)OC(=O)COC(C)=O, C#CC[CH]OC(=O)COC(C)=O + [CH3], 92.1
formyl: C#CCC(C)OC(=O)CC=O, C#CC[CH]OC(=O)CC=O + [CH3], 92.3

### Deprotonation enthalpy

substituent: molecule, product, deprotonation enthalpy (kcal/mol)
methylsulfonyl: CS(=O)(=O)NC(=O)NC1CC1, CS(=O)(=O)[N-]C(=O)NC1CC1, 332.3
4-cyanophenyl: N#Cc1ccc(NC(=O)NC2CC2)cc1, N#Cc1ccc([N-]C(=O)NC2CC2)cc1, 335.8
silyl: O=C(N[SiH3])NC1CC1, O=C([N-][SiH3])NC1CC1, 353.0
dimethylamino: CN(C)NC(=O)NC1CC1, CN(C)[N-]C(=O)NC1CC1, 359.8
isopropyl: CC(C)NC(=O)NC1CC1, CC(C)[N-]C(=O)NC1CC1, 360.5
H: NC(=O)NC1CC1, [NH-]C(=O)NC1CC1, 362.9

### Imine formation with methylamine with CN

substituent: molecule, product, reaction enthalpy (kcal/mol)
4-cyanophenyl: C=C(C)C(C=O)Cc1ccc(C#N)cc1, C=C(C)C(C=NC)Cc1ccc(C#N)cc1 + O, -5.0
amino: C=C(C)C(C=O)CN, C=C(C)C(C=NC)CN + O, -4.8
vinyl: C=CCC(C=O)C(=C)C, C=CCC(C=NC)C(=C)C + O, -4.7
H: C=C(C)C(C)C=O, C=C(C)C(C)C=NC + O, -4.7
chloro: C=C(C)C(C=O)CCl, C=C(C)C(C=NC)CCl + O, -4.5
difluoromethyl: C=C(C)C(C=O)CC(F)F, C=C(C)C(C=NC)CC(F)F + O, -4.1